# Tautomeric equilibria (computed, gas phase, 298.15 K, from a machine-learned potential, ±0.5 kcal/mol)

| tautomer A | tautomer B | ΔH (A to B) (kcal/mol) | ΔG (A to B) (kcal/mol) | B at equilibrium (%) |
| --- | --- | --- | --- | --- |
| C=C(O)c1cc(S(C)(=O)=O)oc1N(C)C | CC(=O)c1cc(S(C)(=O)=O)oc1N(C)C | -11.2 | -12.5 | >99 |
| C=C(O)c1oc(Br)cc1C(C)(C)C | CC(=O)c1oc(Br)cc1C(C)(C)C | -15.3 | -15.8 | >99 |
| CC(C)(C)c1cc(C=O)oc1C(=N)O | CC(C)(C)c1cc(C=O)oc1C(N)=O | -14.5 | -14.8 | >99 |
| CC(C)(C)C1=C(S(C)(=O)=O)OC(=O)C1 | CC(C)(C)c1cc(O)oc1S(C)(=O)=O | 7.0 | 7.2 | <1 |
| CC(C)(C)C1C=C(S)OC1=N | CC(C)(C)c1cc(S)oc1N | -2.4 | -2.8 | >99 |
| CC(C)(C)C1CC(=S)OC1=N | CC(C)(C)c1cc(S)oc1N | 6.6 | 5.5 | <1 |
| CC(C)(C)C1=C(N)OC(=S)C1 | CC(C)(C)c1cc(S)oc1N | -2.0 | -2.7 | 99 |
| CC(C)(C)C1=C(C(F)(F)F)CC(=N)O1 | CC(C)(C)c1oc(N)cc1C(F)(F)F | -3.7 | -3.9 | >99 |
| CC(C)C1C=C(Br)OC1=N | CC(C)c1cc(Br)oc1N | -1.8 | -2.6 | 99 |
| CC(C)C1=CC(=N)C(=[N+]([O-])O)O1 | CC(C)c1cc(N)c([N+](=O)[O-])o1 | -14.3 | -15.0 | >99 |
| CC(C)C1=CC(=N)C([N+](=O)[O-])O1 | CC(C)c1cc(N)c([N+](=O)[O-])o1 | -8.5 | -8.3 | >99 |
| CC(C)c1oc(F)cc1C(=N)O | CC(C)c1oc(F)cc1C(N)=O | -11.8 | -12.2 | >99 |
| CCC1=CC(=C(O)OC)C(=N)O1 | CCc1cc(C(=O)OC)c(N)o1 | -16.8 | -17.4 | >99 |
| CCC1=CC(C(=O)OC)C(=N)O1 | CCc1cc(C(=O)OC)c(N)o1 | -13.9 | -13.7 | >99 |
| CCC1C=C(CO)OC1=S | CCc1cc(CO)oc1S | -4.6 | -5.5 | >99 |
| CCC1=CC(N)C(=O)O1 | CCc1cc(N)c(O)o1 | 10.6 | 10.5 | <1 |